Isomers (calculated, gas phase, 298.15 K)

C13H17N3O2 (±0.012 eV):

isomer,relative enthalpy (eV)
CC(=O)[C@H]1CNc2ncc(/C=N\O)cc2[C@@H](C)C1,0.068
CC(=O)[C@H]1CNc2ncc(/C=N\O)cc2[C@H](C)C1,0.046
CC(=O)[C@H]1CNc2ncc(/C=N/O)cc2[C@H](C)C1,0.013
CC(=O)[C@H]1CNc2ncc(/C=N/O)cc2[C@@H](C)C1,0.000

C8H9FN2O (±0.01 eV):

isomer,relative enthalpy (eV)
NC/C(=N/O)c1ccc(F)cc1,0.048
NC/C(=N\O)c1ccc(F)cc1,0.000

C10H16O (±0.009 eV):

isomer,relative enthalpy (eV)
CC(=O)C[C@H]1C=CCC[C@H]1C,0.037
CC(=O)C[C@H]1C=CCC[C@@H]1C,0.000

C11H22N2O3S2 (±0.03 eV):

isomer,relative enthalpy (eV)
CS[C@H]1C[C@H]2CNCN[C@@]2(O[C@H](C)S(C)(=O)=O)C1,1.485
CC(=O)N[C@]1(S(N)(=O)=O)CSC[C@@](C)(C(C)C)C1,0.000

C6H9F3O3 (±0.01 eV):

isomer,relative enthalpy (eV)
COC/C=C\[C@H](O)OC(F)(F)F,0.020
COC/C=C/[C@H](O)OC(F)(F)F,0.000

C12H13F (±0.01 eV):

isomer,relative enthalpy (eV)
C=C(/C=C\CF)c1ccc(C)cc1,0.087
C=C(/C=C/CF)c1ccc(C)cc1,0.000

C6H12N2OS2 (±0.02 eV):

isomer,relative enthalpy (eV)
C[S@](=O)NC(=S)NC1CCC1,1.087
NC[C@H]1NC[C@H]2S[C@@H](O)S[C@@H]12,0.000

C7H9F2N3OS (±0.03 eV):

isomer,relative enthalpy (eV)
CCSc1nnccc1N(O)C(F)F,3.405
CSc1nc(NC(C)=O)[nH]c1C(F)F,0.000